## Conformers (computed, gas phase, atoms numbered as in the SMILES, hydrogens last, ±0.4 kJ/mol)

### CC(=O)c1ccc(/N=C/c2cncnn2)c(C)c1

conformer: shape, energy above the lowest (kJ/mol)
- 1: C1-C2-C4-C5 1°; C6-C7-N8-C9 46°; N8-C9-C10-C11 -1°, 0.0
- 2: C1-C2-C4-C5 179°; C6-C7-N8-C9 46°; N8-C9-C10-C11 -174°, 21.6

### CC(C)[C@@H]1C[C@@H]2CCN[C@@H](CO)[C@H]2CC[C@H](S(N)(=O)=O)C1

- 1: C1-C2-C4-C5 -61°; N9-C10-C11-O12 -51°; C10-C11-O12-H41 35°; C15-C16-S17-N18 63°; C16-S17-N18-H48 -120°; C5 on C6 equatorial; C11 on C10 axial; C14 on C13 equatorial; hydrogen bond O12-H···N9 2.12 Å, 0.0
- 2: C1-C2-C4-C5 -61°; N9-C10-C11-O12 -51°; C10-C11-O12-H41 34°; C15-C16-S17-N18 175°; C16-S17-N18-H48 -121°; C5 on C6 equatorial; C11 on C10 axial; C14 on C13 equatorial; hydrogen bond O12-H···N9 2.12 Å, 0.5
- 3: C1-C2-C4-C5 180°; N9-C10-C11-O12 -52°; C10-C11-O12-H41 34°; C15-C16-S17-N18 63°; C16-S17-N18-H48 115°; C5 on C6 equatorial; C11 on C10 axial; C14 on C13 equatorial; hydrogen bond O12-H···N9 2.13 Å, 3.9
- 4: C1-C2-C4-C5 -180°; N9-C10-C11-O12 -51°; C10-C11-O12-H41 35°; C15-C16-S17-N18 -61°; C16-S17-N18-H48 -118°; C5 on C6 equatorial; C11 on C10 axial; C14 on C13 equatorial; hydrogen bond O12-H···N9 2.12 Å, 4.2
- 5: C1-C2-C4-C5 -173°; N9-C10-C11-O12 -51°; C10-C11-O12-H41 33°; C15-C16-S17-N18 61°; C16-S17-N18-H48 118°; C5 on C6 equatorial; C11 on C10 axial; C14 on C13 equatorial; hydrogen bond O12-H···N9 2.09 Å, 10.2